Bonds broken and formed, calculated (isolated molecules, 298.15 K, bond dissociation enthalpies in kcal/mol, ±0.5 kcal/mol)

C#CC(O)C(=O)OCCl + Cl -> C#CC(Cl)C(=O)OCCl + O; broken C-O in C#CC(O)C(=O)OCCl 79.3, Cl-H in Cl 103.0; formed C-Cl in C#CC(Cl)C(=O)OCCl 63.5, O-H in O 118.6; ΔH 182.3 - 182.1 = 0.2 kcal/mol

N#Cc1ccccc1C=O + C -> CC#N + O=Cc1ccccc1; broken C-C in N#Cc1ccccc1C=O 132.1, C-H in C 104.7; formed C-C in CC#N 122.3, C-H in O=Cc1ccccc1 113.4; ΔH 236.8 - 235.7 = 1.1 kcal/mol